Calculated isomers of C10H14O (gas phase, 298.15 K, ±0.02 eV):

isomer,relative enthalpy (eV)
CC#C[C@H]1CC[C@@H]([C@@H]2CO2)C1,2.782
CC(C)(CO)c1ccccc1,0.019
CCc1cccc(CCO)c1,0.000
CC#C/C=C\[C@H]1C[C@@H]1COC,3.451